Calculated conformers (isolated molecules, atoms numbered as in the SMILES, hydrogens last, machine-learned potential, ±0.004 eV)

CC(C)(C)[C@@H](N)C(=O)O:

conformer: shape | relative energy (eV)
1: C1-C2-C5-N6 -53°; C2-C5-N6-H20 -164°; C2-C5-C7-O8 -85°; C5-C7-O9-H22 -179° | 0.000
2: C1-C2-C5-N6 -63°; C2-C5-N6-H20 -158°; C2-C5-C7-O8 79°; C5-C7-O9-H22 -4°; hydrogen bond O9-H···N6 1.92 Å | 0.023
3: C1-C2-C5-N6 -52°; C2-C5-N6-H20 77°; C2-C5-C7-O8 99°; C5-C7-O9-H22 -179° | 0.051
4: C1-C2-C5-N6 171°; C2-C5-N6-H20 173°; C2-C5-C7-O8 14°; C5-C7-O9-H22 -178° | 0.123

CC(C)(C)[C@@H](NCC#N)C(=O)O:

1: C1-C2-C5-N6 -175°; C2-C5-N6-C7 -151°; C5-N6-C7-C8 -55°; C2-C5-C10-O11 -87°; C5-C10-O12-H26 178° | 0.000
2: C1-C2-C5-N6 -54°; C2-C5-N6-C7 -168°; C5-N6-C7-C8 69°; C2-C5-C10-O11 -89°; C5-C10-O12-H26 -179° | 0.005
3: C1-C2-C5-N6 -54°; C2-C5-N6-C7 -170°; C5-N6-C7-C8 179°; C2-C5-C10-O11 -87°; C5-C10-O12-H26 -179° | 0.035
4: C1-C2-C5-N6 -174°; C2-C5-N6-C7 -158°; C5-N6-C7-C8 -64°; C2-C5-C10-O11 93°; C5-C10-O12-H26 -176° | 0.062
5: C1-C2-C5-N6 -54°; C2-C5-N6-C7 -171°; C5-N6-C7-C8 179°; C2-C5-C10-O11 95°; C5-C10-O12-H26 180° | 0.084

CC(C)(C)N[C@@H](C(=O)O)C1CC1:

1: C1-C2-N5-C6 -57°; C2-N5-C6-C7 96°; N5-C6-C7-O8 -159°; C6-C7-O9-H24 -8°; N5-C6-C10-C11 88°; hydrogen bond O9-H···N5 1.93 Å | 0.000
2: C1-C2-N5-C6 -178°; C2-N5-C6-C7 102°; N5-C6-C7-O8 -164°; C6-C7-O9-H24 -6°; N5-C6-C10-C11 -155°; hydrogen bond O9-H···N5 1.87 Å | 0.025
3: C1-C2-N5-C6 -51°; C2-N5-C6-C7 94°; N5-C6-C7-O8 19°; C6-C7-O9-H24 -177°; N5-C6-C10-C11 38° | 0.048
4: C1-C2-N5-C6 -177°; C2-N5-C6-C7 104°; N5-C6-C7-O8 -168°; C6-C7-O9-H24 -4°; N5-C6-C10-C11 -30°; hydrogen bond O9-H···N5 1.89 Å | 0.079

CC(C)(C)N[C@@H](F)C(=O)O:

1: C1-C2-N5-C6 46°; C2-N5-C6-F7 63°; N5-C6-C8-O9 -32°; C6-C8-O10-H22 177° | 0.000
2: C1-C2-N5-C6 167°; C2-N5-C6-F7 68°; N5-C6-C8-O9 126°; C6-C8-O10-H22 -180° | 0.025
3: C1-C2-N5-C6 -175°; C2-N5-C6-F7 97°; N5-C6-C8-O9 42°; C6-C8-O10-H22 8° | 0.075
4: C1-C2-N5-C6 -173°; C2-N5-C6-F7 78°; N5-C6-C8-O9 -154°; C6-C8-O10-H22 -9°; hydrogen bond O10-H···N5 2.02 Å | 0.112

CC(C)(C)N[C@@H](OC(F)(F)F)C(=O)O:

1: C1-C2-N5-C6 -75°; C2-N5-C6-O7 69°; N5-C6-O7-C8 -152°; C6-O7-C8-F9 -58°; N5-C6-C12-O13 -58° | 0.000
2: C1-C2-N5-C6 -72°; C2-N5-C6-O7 73°; N5-C6-O7-C8 -146°; C6-O7-C8-F9 -178°; N5-C6-C12-O13 119° | 0.014
3: C1-C2-N5-C6 -58°; C2-N5-C6-O7 78°; N5-C6-O7-C8 -156°; C6-O7-C8-F9 61°; N5-C6-C12-O13 113° | 0.022
4: C1-C2-N5-C6 -161°; C2-N5-C6-O7 -43°; N5-C6-O7-C8 -98°; C6-O7-C8-F9 55°; N5-C6-C12-O13 -151°; hydrogen bond O14-H···N5 2.04 Å | 0.093

CC(C)[C@@H](N)C(=O)O:

1: C1-C2-C4-N5 64°; C2-C4-N5-H17 31°; C2-C4-C6-O7 40°; C4-C6-O8-H19 2°; hydrogen bond O8-H···N5 1.89 Å | 0.000
2: C1-C2-C4-N5 -58°; C2-C4-N5-H17 -162°; C2-C4-C6-O7 -110°; C4-C6-O8-H19 -179° | 0.002
3: C1-C2-C4-N5 171°; C2-C4-N5-H17 -31°; C2-C4-C6-O7 76°; C4-C6-O8-H19 -4°; hydrogen bond O8-H···N5 1.92 Å | 0.027
4: C1-C2-C4-N5 -63°; C2-C4-N5-H17 141°; C2-C4-C6-O7 -128°; C4-C6-O8-H19 179° | 0.033
5: C1-C2-C4-N5 161°; C2-C4-N5-H17 -87°; C2-C4-C6-O7 43°; C4-C6-O8-H19 1°; hydrogen bond O8-H···N5 1.87 Å | 0.058